**Computed electron affinities of radicals (isolated molecules, 298.15 K, from a machine-learned potential, ±0.5 kcal/mol)**

radical: anion, electron affinity (kcal/mol)
C#CCC([NH])CCC: C#CCC([NH-])CCC, 26.4
C#CCC([NH])CC=C: C#CCC([NH-])CC=C, 26.8
C#CCC([NH])CC(C)(C)C: C#CCC([NH-])CC(C)(C)C, 28.0
C#CCC([NH])CC(=O)OC: C#CCC([NH-])CC(=O)OC, 30.3
C#CCC([NH])CF: C#CCC([NH-])CF, 31.2
C#CCC([NH])COC(C)=O: C#CCC([NH-])COC(C)=O, 31.5
C#CCC([NH])CSC: C#CCC([NH-])CSC, 31.6
C#CCC([NH])CC(F)(F)F: C#CCC([NH-])CC(F)(F)F, 33.5
C#CCC([NH])CC=O: C#CCC([NH-])CC=O, 34.0
C#CCC([NH])CC#N: C#CCC([NH-])CC#N, 37.9
C#CCC(N)[CH]C#N: C#CCC(N)[CH-]C#N, 40.6
C#CCC([NH])C[N+](=O)[O-]: C#CCC([NH-])C[N+](=O)[O-], 40.7
C#CCC(N)[CH]C(=O)OC: C#CCC(N)[CH-]C(=O)OC, 43.6
C#CCC(N)COC([CH2])=O: C#CCC(N)COC([CH2-])=O, 46.2
C#CCC(N)[CH]C=O: C#CCC(N)[CH-]C=O, 48.4
C#CCC(N)C[S]: C#CCC(N)C[S-], 53.9
[C]#CCC(N)CCC: [C-]#CCC(N)CCC, 70.8
[C]#CCC(N)CC=C: [C-]#CCC(N)CC=C, 71.4
[C]#CCC(N)CC(C)(C)C: [C-]#CCC(N)CC(C)(C)C, 71.5
[C]#CCC(N)CC(=O)OC: [C-]#CCC(N)CC(=O)OC, 73.1
[C]#CCC(N)CS: [C-]#CCC(N)CS, 74.1
[C]#CCC(N)COC(C)=O: [C-]#CCC(N)COC(C)=O, 74.1
[C]#CCC(N)CF: [C-]#CCC(N)CF, 74.9
[C]#CCC(N)CSC: [C-]#CCC(N)CSC, 75.0
[C]#CCC(N)CC=O: [C-]#CCC(N)CC=O, 75.2
[C]#CCC(N)CC(F)(F)F: [C-]#CCC(N)CC(F)(F)F, 76.2
[C]#CCC(N)CC#N: [C-]#CCC(N)CC#N, 79.9
[C]#CCC(N)C[N+](=O)[O-]: [C-]#CCC(N)C[N+](=O)[O-], 80.3